Distorted molecules, computed positions (Å) and forces (kJ/mol/Å, ±0.9). Atoms in the order of the SMILES, hydrogens last

# Fc1ccc([C@H]2O[C@@H]2C(F)F)cc1

Energy above the relaxed shape: 172.0 kJ/mol

atom x y z Fx Fy Fz
F1 -3.685 -2.192 -1.366 210.8 43.7 101.3
C2 -2.409 -1.683 -0.885 -555.3 -153.6 -5.1
C3 -2.245 -1.616 0.462 28.0 -85.5 42.6
C4 -1.060 -1.035 0.889 -148.9 -179.9 358.4
C5 -0.192 -0.536 0.010 226.8 168.3 -262.3
C6 1.087 0.070 0.483 -1.0 -110.8 239.3
O7 2.146 0.280 -0.449 75.4 -35.6 36.4
C8 1.575 1.394 0.170 -590.4 95.1 -496.4
C9 2.276 2.283 0.994 385.5 452.5 -100.0
F10 1.523 3.295 1.556 -9.6 -102.3 -43.9
F11 2.865 1.620 1.927 121.0 -128.0 272.5
C12 -0.448 -0.560 -1.380 -195.3 -110.0 162.8
C13 -1.667 -1.159 -1.828 452.9 217.3 -4.4
H14 -2.909 -2.192 1.096 3.0 45.2 5.0
H15 -0.835 -1.163 1.998 -8.1 60.8 -152.7
H16 1.375 -0.291 1.524 0.0 19.9 -149.8
H17 0.801 1.982 -0.591 202.6 -116.9 181.7
H18 3.166 2.849 0.404 -205.1 -107.7 91.1
H19 0.270 -0.163 -2.023 82.8 53.3 -103.4
H20 -1.859 -1.146 -2.840 -75.0 -26.1 -173.1

Bond to hydrogen, length, relaxed length, force on H away from its neighbour:
C3–H14 1.084 1.080 -22.9
C4–H15 1.139 1.082 -157.1
C6–H16 1.139 1.082 -143.2
C8–H17 1.234 1.085 -294.7
C9–H18 1.209 1.090 -246.0
C12–H19 1.042 1.080 141.1
C13–H20 1.030 1.080 183.7

# NCCCCc1ccc(C(F)(F)F)cc1

Energy above the relaxed shape: 63.8 kJ/mol

atom x y z Fx Fy Fz
N1 0.135 2.112 -2.978 -101.0 -255.5 18.5
C2 0.416 0.709 -3.423 3.4 94.7 150.7
C3 0.199 -0.248 -2.248 -22.0 -197.8 -222.7
C4 -1.237 -0.372 -1.805 -80.3 136.2 -129.7
C5 -1.464 -1.285 -0.666 -170.0 -247.9 82.1
C6 -0.766 -0.885 0.587 -22.2 -66.0 -143.5
C7 0.322 -1.555 1.020 285.7 -131.2 169.7
C8 1.051 -1.123 2.196 -60.3 -152.4 -234.4
C9 0.630 -0.010 2.840 -10.5 98.0 109.9
C10 1.407 0.479 4.043 -155.2 195.6 -143.2
F11 1.931 -0.479 4.708 100.8 -152.6 129.8
F12 2.393 1.327 3.671 -8.3 -16.6 14.0
F13 0.590 1.190 4.865 43.8 -27.2 -9.5
C14 -0.511 0.674 2.413 3.5 35.9 -18.4
C15 -1.159 0.218 1.265 -146.7 253.2 177.5
H16 0.192 2.716 -3.740 35.6 125.0 -101.2
H17 0.753 2.338 -2.240 68.4 55.9 44.8
H18 -0.251 0.450 -4.218 -39.8 -3.5 -50.1
H19 1.438 0.610 -3.768 24.6 -13.3 -20.9
H20 0.821 -0.017 -1.443 106.0 59.9 133.0
H21 0.551 -1.271 -2.612 -33.4 99.8 45.1
H22 -1.571 0.642 -1.532 -6.3 -26.6 -13.4
H23 -1.858 -0.680 -2.682 36.8 18.1 60.4
H24 -2.576 -1.426 -0.414 128.7 54.8 -50.1
H25 -1.169 -2.334 -0.935 4.9 79.2 15.9
H26 0.702 -2.461 0.498 -44.2 78.9 35.9
H27 1.919 -1.691 2.499 -2.3 9.2 11.0
H28 -0.842 1.573 2.962 10.8 -69.0 -46.5
H29 -2.072 0.769 0.987 49.5 -35.0 -14.6

Bond to hydrogen, length, relaxed length, force on H away from its neighbour:
N1–H16 0.974 1.011 158.8
N1–H17 0.989 1.012 89.0
C2–H18 1.070 1.092 62.9
C2–H19 1.083 1.095 31.1
C3–H20 1.043 1.094 179.1
C3–H21 1.141 1.094 -114.1
C4–H22 1.102 1.090 -25.9
C4–H23 1.118 1.094 -72.8
C5–H24 1.149 1.092 -142.3
C5–H25 1.122 1.092 -76.5
C7–H26 1.113 1.082 -96.2
C8–H27 1.081 1.081 -3.6
C14–H28 1.104 1.080 -82.5
C15–H29 1.102 1.084 -54.8

# CC#C/C=C(/C)C(N)=O

Energy above the relaxed shape: 549.8 kJ/mol

atom x y z Fx Fy Fz
C1 0.254 2.205 2.905 102.5 217.0 643.0
C2 -0.243 1.513 1.894 -180.7 -216.3 -371.3
C3 -0.522 0.974 0.869 -142.4 -207.6 -413.8
C4 -0.941 0.336 -0.439 -253.0 335.9 133.7
C5 -0.507 -0.675 -1.118 356.1 -480.1 -579.0
C6 -1.054 -1.248 -2.525 37.3 1243.6 62.4
C7 0.888 -1.478 -1.110 -78.2 268.8 724.8
N8 1.557 -0.823 0.151 543.3 -1174.4 -1026.2
O9 1.283 -2.530 -1.538 -47.1 160.7 -55.9
H10 -0.318 1.842 3.965 159.1 144.7 -253.2
H11 0.206 3.301 2.685 -12.3 -78.5 75.9
H12 1.309 1.917 2.979 -3.0 31.5 52.8
H13 -1.854 0.763 -1.088 163.4 -40.0 223.4
H14 -2.088 -0.810 -2.571 65.9 54.7 -58.4
H15 -0.474 -0.877 -3.379 -9.9 -102.3 40.5
H16 -1.368 -2.069 -2.332 -200.7 -1070.4 125.2
H17 1.376 -0.247 0.756 -332.2 784.4 712.7
H18 2.422 -1.409 0.381 -168.0 128.3 -36.8

Bond to hydrogen, length, relaxed length, force on H away from its neighbour:
C1–H10 1.258 1.088 -327.4
C1–H11 1.119 1.088 -91.3
C1–H12 1.096 1.089 -7.6
C4–H13 1.199 1.084 -259.6
C6–H14 1.124 1.088 -36.9
C6–H15 1.097 1.089 -71.4
C6–H16 0.900 1.088 1073.4
N8–H17 0.855 1.003 1103.4
N8–H18 1.070 1.004 -214.0

# C[Si](C)(C)[C@H](Br)CCC(=O)O

Energy above the relaxed shape: 123.5 kJ/mol

atom x y z Fx Fy Fz
C1 -2.468 -0.725 -1.622 -1.5 2.6 1.0
Si2 -1.518 -0.383 -0.057 2.7 -4.2 0.4
C3 -1.845 -1.692 1.230 -3.5 2.4 -0.1
C4 -1.961 1.308 0.602 0.9 2.0 -1.7
C5 0.334 -0.344 -0.452 -1.1 -5.3 5.1
Br6 0.827 -2.070 -1.272 -1.2 2.3 1.1
C7 1.235 -0.069 0.743 4.9 -24.8 11.4
C8 2.705 0.114 0.401 -59.9 108.4 -46.4
C9 2.868 1.475 -0.410 1266.0 -1428.2 448.8
O10 2.154 2.228 -0.632 -1103.9 1201.4 -362.7
O11 4.252 1.458 -0.766 -140.8 98.2 -17.1
H12 -3.542 -0.672 -1.436 0.3 -0.2 0.0
H13 -2.227 0.008 -2.392 -0.2 0.7 -1.1
H14 -2.239 -1.714 -2.016 0.5 -2.2 -0.7
H15 -1.320 -1.478 2.162 0.3 -0.1 -0.3
H16 -2.912 -1.739 1.456 1.9 0.1 0.1
H17 -1.532 -2.675 0.880 1.1 -1.1 -0.7
H18 -3.040 1.388 0.749 -0.3 0.6 0.2
H19 -1.660 2.091 -0.096 -1.5 -0.3 0.9
H20 -1.481 1.512 1.560 0.1 -0.6 0.6
H21 0.527 0.382 -1.240 -1.1 1.4 -6.7
H22 1.136 -0.879 1.468 -8.5 1.2 1.8
H23 0.871 0.844 1.221 -3.2 1.8 4.1
H24 3.313 0.170 1.306 -0.6 20.4 -10.3
H25 3.088 -0.730 -0.174 -0.7 24.5 -15.3
H26 4.338 2.294 -1.242 49.4 -1.0 -12.5

Bond to hydrogen, length, relaxed length, force on H away from its neighbour:
C1–H12 1.091 1.091 -0.3
C1–H13 1.090 1.090 1.2
C1–H14 1.089 1.089 2.4
C3–H15 1.091 1.091 -0.1
C3–H16 1.092 1.092 -1.8
C3–H17 1.089 1.089 1.5
C4–H18 1.092 1.092 0.4
C4–H19 1.091 1.091 -1.2
C4–H20 1.091 1.091 0.5
C5–H21 1.089 1.089 5.6
C7–H22 1.092 1.092 1.1
C7–H23 1.093 1.093 4.4
C8–H24 1.092 1.092 -7.8
C8–H25 1.091 1.091 -11.1
O11–H26 0.966 0.966 9.7

# C/N=C(\CCc1ccccc1)C(=O)O

Energy above the relaxed shape: 274.8 kJ/mol

atom x y z Fx Fy Fz
C1 -1.816 -0.519 1.120 1.6 -4.2 -1.3
N2 -2.068 0.248 -0.081 1.0 0.5 -2.8
C3 -1.525 -0.038 -1.198 -2.6 3.0 2.5
C4 -0.561 -1.129 -1.549 1.3 -4.7 8.6
C5 0.892 -0.615 -1.522 13.8 -40.7 25.1
C6 1.298 -0.161 -0.147 -189.2 537.6 -359.8
C7 1.190 1.179 0.225 -42.7 135.5 -77.8
C8 1.482 1.582 1.524 -2.5 15.7 3.6
C9 1.891 0.648 2.469 25.1 78.0 134.9
C10 2.015 -0.690 2.105 120.6 326.9 624.9
C11 1.691 -0.775 0.890 110.2 -1378.8 -416.4
C12 -1.874 0.923 -2.321 -3.5 1.3 4.7
O13 -1.437 0.805 -3.434 3.5 -0.7 -4.5
O14 -2.692 1.906 -1.954 0.3 -0.3 -0.4
H15 -2.754 -0.629 1.659 1.1 0.4 0.6
H16 -1.132 0.054 1.748 -0.6 1.3 0.9
H17 -1.378 -1.500 0.943 -0.7 1.0 0.3
H18 -0.665 -1.968 -0.862 2.3 2.0 -2.3
H19 -0.793 -1.472 -2.556 2.4 0.9 0.3
H20 1.544 -1.421 -1.858 1.3 -2.7 5.9
H21 0.988 0.203 -2.237 2.6 2.6 12.9
H22 0.873 1.910 -0.508 -1.5 20.0 5.6
H23 1.392 2.623 1.796 0.4 -0.8 -0.3
H24 2.121 0.960 3.478 -1.7 19.3 6.5
H25 2.343 -1.420 2.831 -10.2 -22.5 -50.0
H26 1.815 -2.131 0.530 -32.0 309.4 78.4
H27 -2.867 1.740 -1.006 -0.4 0.3 0.2

Bond to hydrogen, length, relaxed length, force on H away from its neighbour:
C1–H15 1.087 1.087 -0.7
C1–H16 1.091 1.091 0.8
C1–H17 1.089 1.089 -1.2
C4–H18 1.089 1.089 -3.2
C4–H19 1.089 1.089 -1.1
C5–H20 1.090 1.090 1.0
C5–H21 1.091 1.091 -6.3
C7–H22 1.083 1.083 10.2
C8–H23 1.080 1.080 -0.9
C9–H24 1.081 1.081 11.3
C10–H25 1.081 1.081 -21.5
C11–H26 1.408 1.084 -320.7
O14–H27 0.978 0.978 0.2

# C=C[C@H](CC(C)=O)C[C@@H](C#CC)C=C

Energy above the relaxed shape: 501.5 kJ/mol

atom x y z Fx Fy Fz
C1 -0.785 -2.464 2.125 -29.8 621.6 -64.0
C2 -0.152 -2.273 0.941 -42.4 -469.5 235.0
C3 0.011 -1.078 0.227 168.6 140.2 -787.0
C4 1.564 -0.799 -0.223 -138.8 -955.4 805.2
C5 2.319 -0.485 1.160 47.2 112.5 -204.2
C6 3.094 -1.613 1.833 147.0 69.4 -143.6
O7 2.372 0.696 1.527 -11.6 -192.1 -5.3
C8 -0.582 0.170 0.620 -287.0 92.9 401.4
C9 -0.354 1.564 -0.209 -0.6 -228.1 237.2
C10 -0.770 1.178 -1.537 -52.4 104.5 -347.7
C11 -1.042 1.017 -2.740 23.7 100.1 526.4
C12 -1.625 0.896 -4.013 -11.7 87.6 -64.8
C13 -1.068 2.649 0.593 -568.6 -115.0 -1132.2
C14 -2.167 3.289 -0.012 310.8 87.1 476.6
H15 -0.978 -3.346 2.605 -24.2 -195.4 91.6
H16 -1.188 -1.393 2.637 89.0 -320.3 -105.3
H17 0.232 -3.263 0.497 -36.1 171.5 21.1
H18 -0.469 -1.301 -0.908 99.6 24.5 241.4
H19 1.882 -1.944 -0.509 -25.5 290.2 13.1
H20 1.797 -0.132 -0.835 122.8 540.4 -533.8
H21 3.519 -1.173 2.730 2.1 -49.3 20.0
H22 3.944 -2.043 1.149 -138.6 122.3 98.1
H23 2.479 -2.466 1.961 -74.7 -64.0 61.3
H24 -0.135 0.293 1.630 -39.8 74.6 -16.6
H25 -1.780 -0.190 0.958 279.3 180.0 -136.0
H26 0.709 1.867 -0.108 -27.3 -74.3 -41.8
H27 -1.609 -0.086 -4.271 -46.7 -303.1 -77.5
H28 -2.593 1.309 -4.241 -25.9 31.3 53.4
H29 -0.919 1.282 -4.673 95.4 110.8 -152.1
H30 -0.775 2.806 1.458 256.4 149.0 769.7
H31 -2.522 4.144 0.642 -20.1 -103.9 -115.8
H32 -2.456 3.201 -1.009 -40.0 -39.6 -123.9

Bond to hydrogen, length, relaxed length, force on H away from its neighbour:
C1–H15 1.023 1.080 216.1
C1–H16 1.254 1.081 -345.3
C2–H17 1.151 1.087 -167.7
C3–H18 1.252 1.094 -261.3
C4–H19 1.222 1.091 -281.6
C4–H20 0.935 1.088 765.7
C6–H21 1.086 1.085 -2.6
C6–H22 1.173 1.091 -202.5
C6–H23 1.059 1.089 102.3
C8–H24 1.111 1.092 -22.8
C8–H25 1.296 1.092 -343.7
C9–H26 1.110 1.093 -50.2
C12–H27 1.015 1.088 312.1
C12–H28 1.077 1.088 24.0
C12–H29 1.041 1.088 202.3
C13–H30 0.927 1.084 824.8
C14–H31 1.133 1.080 -138.9
C14–H32 1.042 1.082 133.0

# C=C(C)c1nccc(Br)n1

Energy above the relaxed shape: 18.1 kJ/mol

atom x y z Fx Fy Fz
C1 -1.699 -1.733 -0.342 -35.7 203.0 67.7
C2 -0.413 -1.370 -0.290 -28.8 57.6 -18.9
C3 0.702 -2.292 -0.614 98.5 -13.2 64.1
C4 -0.055 0.035 0.016 -53.3 156.6 62.8
N5 1.245 0.375 0.030 -34.8 -20.2 -20.3
C6 1.559 1.655 0.283 -111.8 22.0 24.9
C7 0.573 2.613 0.567 170.3 -13.6 9.6
C8 -0.715 2.152 0.595 -93.9 -4.5 -31.1
Br9 -2.122 3.363 0.972 -0.3 12.0 9.8
N10 -1.086 0.940 0.308 116.0 -185.8 -43.1
H11 -1.959 -2.725 -0.555 -43.3 -111.0 -29.9
H12 -2.477 -0.966 -0.118 62.8 -90.1 -24.5
H13 1.420 -2.320 0.248 -47.8 -4.2 -84.3
H14 0.328 -3.299 -0.797 4.0 9.3 -3.4
H15 1.252 -1.927 -1.493 -6.8 -18.9 29.2
H16 2.608 1.913 0.287 1.8 -0.5 -5.1
H17 0.818 3.634 0.813 2.8 1.3 -7.5

Bond to hydrogen, length, relaxed length, force on H away from its neighbour:
C1–H11 1.047 1.080 122.0
C1–H12 1.115 1.079 -110.7
C3–H13 1.122 1.089 -95.2
C3–H14 1.090 1.087 -9.4
C3–H15 1.099 1.089 -33.0
C6–H16 1.080 1.082 1.6
C7–H17 1.078 1.077 0.2